Computed electron affinities of radicals (gas phase, 298.15 K, from a machine-learned potential, ±2 kJ/mol)

radical: anion | electron affinity (kJ/mol)
COc1ccc2c(c1)[N]C=C2C=O: COc1ccc2c(C=O)c[n-]c2c1 | 294.2